Conformers of C1=C[C@@H](c2cccs2)CCC1, calculated (gas phase, atoms numbered as in the SMILES, hydrogens last, machine-learned potential, ±0.4 kJ/mol):

conformer  shape              energy above the lowest (kJ/mol)
1          C2-C3-C4-C5 25°    0.0
2          C2-C3-C4-C5 -128°  0.9